Distorted molecules: computed positions (Å) and forces (meV/Å, ±9); atoms in the order of the SMILES, hydrogens last

## Clc1ccc(/C=C/[C@H]2C[C@@H]2[C@H]2CO2)cc1

Energy above the relaxed shape: 2070 meV

Positions:
Cl1 -1.440 -6.152 -1.211
C2 -1.116 -4.663 -0.689
C3 -0.029 -3.991 -1.350
C4 0.220 -2.603 -0.953
C5 -0.439 -2.065 0.130
C6 -0.251 -0.630 0.627
C7 0.647 0.213 0.081
C8 0.890 1.583 0.478
C9 2.255 2.099 0.345
C10 0.936 2.689 -0.462
C11 0.455 3.968 -0.070
C12 -0.886 4.132 0.429
O13 0.213 4.249 1.289
C14 -1.536 -2.804 0.661
C15 -1.833 -4.062 0.260
H16 0.501 -4.367 -2.186
H17 1.062 -2.148 -1.396
H18 -0.729 -0.469 1.480
H19 1.166 -0.103 -0.914
H20 0.347 1.825 1.463
H21 2.494 2.804 1.164
H22 3.006 1.662 -0.135
H23 1.041 2.426 -1.472
H24 0.830 4.938 -0.534
H25 -1.475 3.250 0.483
H26 -1.399 5.052 0.238
H27 -2.080 -2.386 1.504
H28 -2.642 -4.566 0.686

Forces:
Cl1 -1047 -3838 -1060
C2 3977 2423 -2552
C3 -1643 3096 2221
C4 -70 -3666 -165
C5 -1690 1500 483
C6 2987 -2643 -4080
C7 -378 -1314 -2500
C8 -1715 -1098 3195
C9 -3695 4520 2381
C10 3419 -1636 608
C11 158 3948 -1136
C12 -819 531 -470
O13 403 -669 1318
C14 1357 1941 891
C15 -748 643 967
H16 279 -680 -411
H17 601 701 -512
H18 -2076 1234 3546
H19 -838 449 1875
H20 1041 -237 -1460
H21 260 -596 -665
H22 2600 -1920 -2046
H23 -354 12 -1283
H24 -15 -1726 41
H25 -506 -619 437
H26 -350 294 -36
H27 -44 92 -229
H28 -1094 -742 641

## C=C/C=C(/C=O)P(C)C

Energy above the relaxed shape: 1294 meV

Positions:
C1 -2.814 -0.143 -2.190
C2 -1.938 0.295 -1.429
C3 -1.036 -0.733 -0.950
C4 0.013 -0.573 -0.109
C5 0.752 -1.818 0.194
O6 1.726 -1.910 0.909
P7 0.462 1.064 0.588
C8 2.250 1.128 0.166
C9 0.569 0.647 2.374
H10 -3.124 -1.001 -2.602
H11 -3.618 0.780 -2.617
H12 -1.769 1.309 -1.092
H13 -1.239 -1.738 -1.316
H14 0.338 -2.718 -0.301
H15 2.362 1.240 -0.911
H16 2.673 2.014 0.640
H17 2.784 0.244 0.503
H18 1.231 -0.195 2.564
H19 -0.428 0.425 2.752
H20 0.938 1.528 2.900

Forces:
C1 -7864 5815 -4837
C2 5159 401 4028
C3 996 54 788
C4 23 -161 -18
C5 47 86 52
O6 -27 -24 -21
P7 11 -49 -16
C8 -11 8 5
C9 1 -6 -8
H10 -194 -3449 -855
H11 2143 -2688 1096
H12 -277 -27 -215
H13 8 28 9
H14 -4 -19 -10
H15 -2 -1 -7
H16 3 8 -1
H17 0 1 2
H18 -8 14 -7
H19 -3 1 3
H20 1 10 13

## OC/C(=C/c1ccc(F)cc1)C1CC1

Energy above the relaxed shape: 7631 meV

Positions:
O1 0.575 3.690 0.501
C2 1.202 2.610 0.934
C3 0.917 1.166 0.403
C4 -0.137 1.229 -0.368
C5 -0.858 -0.027 -1.031
C6 -2.201 -0.142 -1.222
C7 -2.653 -1.183 -1.783
C8 -2.051 -2.335 -2.232
F9 -2.461 -3.365 -2.692
C10 -0.555 -2.188 -2.127
C11 -0.081 -1.018 -1.477
C12 1.487 -0.111 0.991
C13 0.961 -1.169 1.576
C14 1.540 -0.157 2.545
H15 -0.195 3.734 1.037
H16 2.303 2.763 0.413
H17 1.372 2.530 2.010
H18 -0.686 1.990 -0.792
H19 -2.755 0.655 -0.999
H20 -3.766 -1.381 -1.922
H21 0.124 -3.027 -2.442
H22 1.157 -1.070 -1.264
H23 2.450 -0.004 0.593
H24 -0.250 -1.224 1.319
H25 1.218 -1.959 1.482
H26 2.396 -0.441 3.214
H27 0.684 0.453 3.124

Forces:
O1 -1764 1385 -926
C2 7683 -3415 -818
C3 -2741 1461 1534
C4 -2836 -5147 -2520
C5 2619 2909 2078
C6 4001 3193 1627
C7 -7874 -7493 -3690
C8 10190 7293 3300
F9 -4113 -5988 -2839
C10 -2214 -488 330
C11 5183 -4045 -974
C12 4315 8920 -1615
C13 -12676 11094 3399
C14 -2572 493 1727
H15 -1402 624 318
H16 -1861 -269 1749
H17 -167 280 62
H18 -280 2683 -28
H19 -2547 2734 1010
H20 891 1086 353
H21 -765 1074 330
H22 -3592 585 -739
H23 1847 -1316 -440
H24 2781 304 1465
H25 6448 -16970 -1843
H26 -764 338 -1353
H27 2209 -1326 -1496